Enthalpies of homolysis of CC(C)C(N)C(=O)O, computed (isolated molecules, 298.15 K, some bonds left out, from a machine-learned potential, ±0.5 kcal/mol)

bond,radicals formed,enthalpy of homolysis (kcal/mol)
C-C,[CH3] (methyl radical) + C[CH]C(N)C(=O)O,88.1
C-C,C[CH]C (isopropyl radical) + N[CH]C(=O)O,68.4
C-N,CC(C)[CH]C(=O)O + [NH2] (amino radical),80.2
C-C,CC(C)[CH]N + O=[C]O,85.9
C-O,CC(C)C(N)[C]=O + [OH] (hydroxyl radical),108.5
C-H,[CH2]C(C)C(N)C(=O)O + [H] (hydrogen atom),101.6
C-H,C[C](C)C(N)C(=O)O + [H] (hydrogen atom),98.2
C-H,CC(C)[C](N)C(=O)O + [H] (hydrogen atom),79.2
N-H,CC(C)C([NH])C(=O)O + [H] (hydrogen atom),100.9